**Conformers (computed, gas phase, atoms numbered as in the SMILES, hydrogens last, ±0.1 kcal/mol)**

**FC(F)(F)O[C@]12CCC[C@H]1CCNC2**

conformer: shape | ΔE (kcal/mol)
1: F1-C2-O5-C6 -44°; C2-O5-C6-C7 -43°; O5 on C6 equatorial; C7 on C6 axial; C9 on C10 equatorial | 0.00
2: F1-C2-O5-C6 75°; C2-O5-C6-C7 -166°; O5 on C6 equatorial; C7 on C6 axial; C9 on C10 equatorial | 1.26
3: F1-C2-O5-C6 -78°; C2-O5-C6-C7 -86°; O5 on C6 equatorial; C7 on C6 axial; C9 on C10 equatorial | 1.75
4: F1-C2-O5-C6 162°; C2-O5-C6-C7 155°; O5 on C6 equatorial; C7 on C6 axial; C9 on C10 equatorial | 2.07
5: F1-C2-O5-C6 -170°; C2-O5-C6-C7 66°; O5 on C6 equatorial; C7 on C6 axial; C9 on C10 equatorial | 3.03

**FC(F)(F)O[C@]12CCC[C@@H]1CCNC2**

1: F1-C2-O5-C6 161°; C2-O5-C6-C7 -83°; O5 on C6 axial; C7 on C6 equatorial; C9 on C10 equatorial | 0.00
2: F1-C2-O5-C6 -160°; C2-O5-C6-C7 -50°; O5 on C6 axial; C7 on C6 equatorial; C9 on C10 equatorial | 1.39
3: F1-C2-O5-C6 161°; C2-O5-C6-C7 -83°; O5 on C6 axial; C7 on C6 equatorial; C9 on C10 equatorial | 2.02

**FC(F)(F)O[C@]12CCC[C@@H]1COC2**

1: F1-C2-O5-C6 -157°; C2-O5-C6-C7 -54° | 0.00
2: F1-C2-O5-C6 -77°; C2-O5-C6-C7 168° | 5.57